Conformers of CC(C)c1cc(N(C)[C@H]2CCCCSCC2)[nH]n1, calculated (gas phase, atoms numbered as in the SMILES, hydrogens last, from a machine-learned potential, ±0.1 kcal/mol)

| conformer | shape | ΔE (kcal/mol) |
| --- | --- | --- |
| 1 | C1-C2-C4-C5 -137°; C5-C6-N7-C8 8°; C6-N7-C9-C10 168° | 0.00 |
| 2 | C1-C2-C4-C5 -64°; C5-C6-N7-C8 -58°; C6-N7-C9-C10 -63° | 1.26 |
| 3 | C1-C2-C4-C5 -59°; C5-C6-N7-C8 -2°; C6-N7-C9-C10 156° | 1.85 |
| 4 | C1-C2-C4-C5 -65°; C5-C6-N7-C8 2°; C6-N7-C9-C10 69° | 2.04 |
| 5 | C1-C2-C4-C5 138°; C5-C6-N7-C8 167°; C6-N7-C9-C10 -68° | 2.11 |